# Enthalpies of homolysis of CC(=O)NCC(C)C=O (calculated, isolated molecules, 298.15 K, ±0.5 kcal/mol)

{"bond": "N-H", "radicals_formed": "CC(=O)[N]CC(C)C=O + hydrogen atom, [H]", "enthalpy_of_homolysis_kcal_per_mol": 109.2}
{"bond": "C-H", "radicals_formed": "[CH2]C(C=O)CNC(C)=O + hydrogen atom, [H]", "enthalpy_of_homolysis_kcal_per_mol": 102.0}
{"bond": "C-H", "radicals_formed": "[CH2]C(=O)NCC(C)C=O + hydrogen atom, [H]", "enthalpy_of_homolysis_kcal_per_mol": 98.4}
{"bond": "C-N", "radicals_formed": "acetyl radical, C[C]=O + CC(C=O)C[NH]", "enthalpy_of_homolysis_kcal_per_mol": 98.1}
{"bond": "C-N", "radicals_formed": "CC([NH])=O + [CH2]C(C)C=O", "enthalpy_of_homolysis_kcal_per_mol": 98.1}
{"bond": "C-H", "radicals_formed": "CC(=O)N[CH]C(C)C=O + hydrogen atom, [H]", "enthalpy_of_homolysis_kcal_per_mol": 93.6}
{"bond": "C-H", "radicals_formed": "CC(=O)NCC(C)[C]=O + hydrogen atom, [H]", "enthalpy_of_homolysis_kcal_per_mol": 89.9}
{"bond": "C-C", "radicals_formed": "methyl radical, [CH3] + CC(C=O)CN[C]=O", "enthalpy_of_homolysis_kcal_per_mol": 88.7}
{"bond": "C-H", "radicals_formed": "C[C](C=O)CNC(C)=O + hydrogen atom, [H]", "enthalpy_of_homolysis_kcal_per_mol": 88.0}
{"bond": "C-C", "radicals_formed": "C[CH]CNC(C)=O + formyl radical, [CH]=O", "enthalpy_of_homolysis_kcal_per_mol": 84.7}
{"bond": "C-C", "radicals_formed": "CC(=O)NC[CH]C=O + methyl radical, [CH3]", "enthalpy_of_homolysis_kcal_per_mol": 82.9}
{"bond": "C-C", "radicals_formed": "[CH2]NC(C)=O + C[CH]C=O", "enthalpy_of_homolysis_kcal_per_mol": 74.8}